Bond dissociation enthalpies of C=Cc1cc2ccc(-c3ccccc3)cc2o1 (computed, isolated molecules, 298.15 K, ±3 kJ/mol):

| bond | radicals formed | bond dissociation enthalpy (kJ/mol) |
| --- | --- | --- |
| C-C | [CH]=C + [c]1cc2ccc(-c3ccccc3)cc2o1 | 530 |
| C-H | C=Cc1[c]c2ccc(-c3ccccc3)cc2o1 + [H] | 503 |
| C-C | C=Cc1cc2cc[c]cc2o1 + [c]1ccccc1 | 495 |
| C-H | C=Cc1cc2ccc(-c3ccccc3)[c]c2o1 + [H] | 481 |
| C-H | C=Cc1cc2[c]cc(-c3ccccc3)cc2o1 + [H] | 474 |
| C-H | C=Cc1cc2c[c]c(-c3ccccc3)cc2o1 + [H] | 473 |
| C-H | C=Cc1cc2ccc(-c3cc[c]cc3)cc2o1 + [H] | 473 |
| C-H | [CH]=Cc1cc2ccc(-c3ccccc3)cc2o1 + [H] | 472 |
| C-H | C=Cc1cc2ccc(-c3c[c]ccc3)cc2o1 + [H] | 471 |
| C-H | C=Cc1cc2ccc(-c3[c]cccc3)cc2o1 + [H] | 470 |
| C-H | C=[C]c1cc2ccc(-c3ccccc3)cc2o1 + [H] | 434 |